Calculated electron affinities of radicals (gas phase, 298.15 K, ±2 kJ/mol)

radical: anion; electron affinity (kJ/mol)
C#CCC(=O)c1cccc(NC([CH2])=O)c1: C#CCC(=O)c1cccc(NC([CH2-])=O)c1; 205.6
C#C[CH]C(=O)c1cccc(N(C)C)c1: C#C[CH-]C(=O)c1cccc(N(C)C)c1; 216.4
C#C[CH]C(=O)c1ccccc1: C#C[CH-]C(=O)c1ccccc1; 223.8
C#C[CH]C(=O)c1cccc(OC)c1: C#C[CH-]C(=O)c1cccc(OC)c1; 226.1
C#C[CH]C(=O)c1cccc(OC(C)=O)c1: C#C[CH-]C(=O)c1cccc(OC(C)=O)c1; 233.3
C#CCC(=O)c1cccc(OC([CH2])=O)c1: C#CCC(=O)c1cccc(OC([CH2-])=O)c1; 234.3
C#C[CH]C(=O)c1cccc(CO)c1: C#C[CH-]C(=O)c1cccc(CO)c1; 234.5
C#C[CH]C(=O)c1cccc(NC(C)=O)c1: C#C[CH-]C(=O)c1cccc(NC(C)=O)c1; 236.7
C#CCC(=O)c1cccc(C[O])c1: C#CCC(=O)c1cccc(C[O-])c1; 243.7
C#CCC(=O)c1cccc(S([CH2])(=O)=O)c1: C#CCC(=O)c1cccc(S([CH2-])(=O)=O)c1; 252.2
C#C[CH]C(=O)c1cccc(S(C)(=O)=O)c1: C#C[CH-]C(=O)c1cccc(S(C)(=O)=O)c1; 254.6
C#C[CH]C(=O)c1cccc([N+](=O)[O-])c1: C#C[CH-]C(=O)c1cccc([N+](=O)[O-])c1; 263.4
C#CCC(=O)c1cccc([N]C(C)=O)c1: C#CCC(=O)c1cccc([N-]C(C)=O)c1; 296.9
[C]#CCC(=O)c1ccccc1: [C-]#CCC(=O)c1ccccc1; 319.4
[C]#CCC(=O)c1cccc(N(C)C)c1: [C-]#CCC(=O)c1cccc(N(C)C)c1; 325.8
[C]#CCC(=O)c1cccc(CO)c1: [C-]#CCC(=O)c1cccc(CO)c1; 326.4
[C]#CCC(=O)c1cccc(OC)c1: [C-]#CCC(=O)c1cccc(OC)c1; 333.0
[C]#CCC(=O)c1cccc(NC(C)=O)c1: [C-]#CCC(=O)c1cccc(NC(C)=O)c1; 343.6
[C]#CCC(=O)c1cccc(OC(C)=O)c1: [C-]#CCC(=O)c1cccc(OC(C)=O)c1; 347.1
[C]#CCC(=O)c1cccc([N+](=O)[O-])c1: [C-]#CCC(=O)c1cccc([N+](=O)[O-])c1; 349.7
[C]#CCC(=O)c1cccc(S(C)(=O)=O)c1: [C-]#CCC(=O)c1cccc(S(C)(=O)=O)c1; 367.2